Effects of one substituent (calculated, isolated molecules, 298.15 K, machine-learned potential, ±0.5 kcal/mol):

Bond dissociation enthalpy

substituent,molecule,product,bond dissociation enthalpy (kcal/mol)
tert-butyl,CC(C)(C)CCc1ccccc1,[CH2]CC(C)(C)C + [c]1ccccc1,102.2
formyl,O=CCCc1ccccc1,[CH2]CC=O + [c]1ccccc1,102.5
isopropyl,CC(C)CCc1ccccc1,[CH2]CC(C)C + [c]1ccccc1,102.8
trifluoromethyl,FC(F)(F)CCc1ccccc1,[CH2]CC(F)(F)F + [c]1ccccc1,103.5
carbamoyl,NC(=O)CCc1ccccc1,[CH2]CC(N)=O + [c]1ccccc1,103.5
ethynyl,C#CCCc1ccccc1,C#CC[CH2] + [c]1ccccc1,103.6
amino,NCCc1ccccc1,[CH2]CN + [c]1ccccc1,103.7
acetamido,CC(=O)NCCc1ccccc1,[CH2]CNC(C)=O + [c]1ccccc1,104.6

Deprotonation enthalpy

substituent,molecule,product,deprotonation enthalpy (kcal/mol)
nitro,CN(C)CCCCC[N+](=O)[O-],CN(C)CCCC[CH-][N+](=O)[O-],355.6
formyl,CN(C)CCCCCC=O,CN(C)CCCC[CH-]C=O,363.0
carboxy,CN(C)CCCCCC(=O)O,CN(C)CCCC[CH-]C(=O)O,365.5
acetyl,CC(=O)CCCCCN(C)C,CC(=O)[CH-]CCCCN(C)C,366.4
methylsulfonyl,CN(C)CCCCCS(C)(=O)=O,CN(C)CCCC[CH-]S(C)(=O)=O,366.7
methoxycarbonyl,COC(=O)CCCCCN(C)C,COC(=O)[CH-]CCCCN(C)C,369.1
cyano,CN(C)CCCCCC#N,CN(C)CCCC[CH-]C#N,373.6
carbamoyl,CN(C)CCCCCC(N)=O,CN(C)CCCC[CH-]C(N)=O,375.3

substituent,molecule,product,deprotonation enthalpy (kcal/mol)
nitro,CC(=O)NN1CC([N+](=O)[O-])CC1=O,CC(=O)NN1C[C-]([N+](=O)[O-])CC1=O,339.7
formyl,CC(=O)NN1CC(C=O)CC1=O,CC(=O)NN1C[C-](C=O)CC1=O,348.1
acetyl,CC(=O)NN1CC(C(C)=O)CC1=O,CC(=O)NN1C[C-](C(C)=O)CC1=O,350.4
carboxy,CC(=O)NN1CC(C(=O)O)CC1=O,CC(=O)NN1C[C-](C(=O)O)CC1=O,351.6
methoxycarbonyl,COC(=O)C1CC(=O)N(NC(C)=O)C1,COC(=O)[C-]1CC(=O)N(NC(C)=O)C1,354.6
cyano,CC(=O)NN1CC(C#N)CC1=O,CC(=O)NN1C[C-](C#N)CC1=O,357.0
methylsulfonyl,CC(=O)NN1CC(S(C)(=O)=O)CC1=O,CC(=O)NN1C[C-](S(C)(=O)=O)CC1=O,357.1
carbamoyl,CC(=O)NN1CC(C(N)=O)CC1=O,CC(=O)NN1C[C-](C(N)=O)CC1=O,360.6